Calculated bond strengths (isolated molecules, 298.15 K, ±2 kJ/mol):

**CS(=O)(=O)c1cscc1S(C)(=O)=O**

| bond | radicals formed | bond dissociation enthalpy (kJ/mol) |
| --- | --- | --- |
| C-S | methyl radical ([CH3]) + CS(=O)(=O)c1cscc1[S](=O)=O | 315.5 |
| C-S | C[S](=O)=O + CS(=O)(=O)c1[c]csc1 | 367.1 |
| C-H | [CH2]S(=O)(=O)c1cscc1S(C)(=O)=O + hydrogen atom ([H]) | 436.4 |
| C-H | CS(=O)(=O)c1[c]scc1S(C)(=O)=O + hydrogen atom ([H]) | 502.9 |

**C=CCN=CCC#N**

| bond | radicals formed | bond dissociation enthalpy (kJ/mol) |
| --- | --- | --- |
| C-C | vinyl radical ([CH]=C) + [CH2]N=CCC#N | 370.8 |
| C-N | allyl radical ([CH2]C=C) + [N]=CCC#N | 260.9 |
| C-C | [CH]=NCC=C + [CH2]C#N | 343.1 |
| C-C | [CH2]C=NCC=C + [C]#N | 452.2 |
| C-H | [CH]=CCN=CCC#N + hydrogen atom ([H]) | 465.7 |
| C-H | C=[C]CN=CCC#N + hydrogen atom ([H]) | 457.0 |
| C-H | C=C[CH]N=CCC#N + hydrogen atom ([H]) | 319.1 |
| C-H | C=CCN=[C]CC#N + hydrogen atom ([H]) | 413.7 |
| C-H | C=CCN=C[CH]C#N + hydrogen atom ([H]) | 354.0 |

**COC(=O)c1cc(C2CC2)n[nH]1**

| bond | radicals formed | bond dissociation enthalpy (kJ/mol) |
| --- | --- | --- |
| C-O | methyl radical ([CH3]) + [O]C(=O)c1cc(C2CC2)n[nH]1 | 377.0 |
| C-O | methoxy radical (C[O]) + O=[C]c1cc(C2CC2)n[nH]1 | 425.4 |
| C-C | CO[C]=O + [c]1cc(C2CC2)n[nH]1 | 482.1 |
| C-C | COC(=O)c1c[c]n[nH]1 + [CH]1CC1 | 499.2 |
| C-H | [CH2]OC(=O)c1cc(C2CC2)n[nH]1 + hydrogen atom ([H]) | 415.8 |
| C-H | COC(=O)c1[c]c(C2CC2)n[nH]1 + hydrogen atom ([H]) | 506.8 |
| C-H | COC(=O)c1cc([C]2CC2)n[nH]1 + hydrogen atom ([H]) | 424.8 |
| C-H | COC(=O)c1cc(C2[CH]C2)n[nH]1 + hydrogen atom ([H]) | 454.8 |
| N-H | COC(=O)C1=CC(C2CC2)=N[N]1 + hydrogen atom ([H]) | 440.3 |